**Calculated reaction enthalpies from bond strengths (isolated molecules, 298.15 K, bond dissociation enthalpies in kJ/mol, ±2 kJ/mol)**

NC(=O)c1ncccc1F + O → NO + O=Cc1ncccc1F
Broken: N-C in NC(=O)c1ncccc1F 429.8, O-H in O 496.4
Formed: N-O in NO 265.9, C-H in O=Cc1ncccc1F 386.5
ΔH = 926.2 - 652.4 = 273.8 kJ/mol

NC(=O)C(Cl)CCO + ClCl → OCCC(Cl)Cl + NC(=O)Cl
Broken: C-C in NC(=O)C(Cl)CCO 361.7, Cl-Cl in ClCl 242.0
Formed: C-Cl in OCCC(Cl)Cl 336.8, C-Cl in NC(=O)Cl 353.2
ΔH = 603.7 - 690.0 = -86.3 kJ/mol

C#Cc1ccc(CO)[nH]1 + CCl → CO + C#Cc1ccc(CCl)[nH]1
Broken: O-C in C#Cc1ccc(CO)[nH]1 329.4, C-Cl in CCl 349.7
Formed: O-C in CO 384.1, C-Cl in C#Cc1ccc(CCl)[nH]1 285.4
ΔH = 679.1 - 669.5 = 9.6 kJ/mol

FC(F)c1ccno1 + N → Nc1cnoc1C(F)F + [H][H]
Broken: C-H in FC(F)c1ccno1 512.4, N-H in N 448.6
Formed: C-N in Nc1cnoc1C(F)F 463.3, H-H in [H][H] 435.4
ΔH = 961.0 - 898.7 = 62.3 kJ/mol

CN(Cc1ccc([N+](=O)[O-])cc1)[N+](=O)[O-] + CCl → C + CN(C(Cl)c1ccc([N+](=O)[O-])cc1)[N+](=O)[O-]
Broken: H-C in CN(Cc1ccc([N+](=O)[O-])cc1)[N+](=O)[O-] 355.8, C-Cl in CCl 349.7
Formed: H-C in C 438.0, C-Cl in CN(C(Cl)c1ccc([N+](=O)[O-])cc1)[N+](=O)[O-] 286.8
ΔH = 705.5 - 724.8 = -19.3 kJ/mol